Geometry (computed, isolated molecules, Å, at the energy minimum):

17
C5H9NOS
C 1.952 2.647 0.543
C 1.115 0.180 0.458
H 1.767 2.616 1.614
S 2.545 1.037 0.003
N -2.012 -0.725 -1.178
H -0.703 -2.249 1.547
H 1.047 2.884 -0.010
H -0.828 -2.496 -0.896
H -2.461 -1.035 -2.028
C 0.178 -0.543 0.716
H -1.211 -0.172 -1.456
C -1.572 -1.870 -0.392
H -1.747 -0.824 1.478
H -2.440 -2.493 -0.177
C -0.989 -1.392 0.937
O 2.618 1.081 -1.469
H 2.744 3.355 0.309

Structure: C[S@](=O)C#CCCN

29
C14H13NO
C -0.269 -2.975 2.517
C 0.002 2.091 -2.775
H -2.950 -1.053 3.280
H -2.237 0.920 -0.808
H 0.172 -3.934 2.747
H 1.288 -2.422 1.147
O -1.122 2.556 -2.765
C -0.196 -0.883 1.299
H -1.831 0.453 1.681
C 0.632 1.448 -1.578
H -1.625 0.119 -2.230
H -1.774 -0.783 -0.715
H -1.955 -3.257 3.817
H 3.576 1.490 0.110
H 1.614 1.575 -3.951
H 2.491 2.466 -1.893
C 0.509 0.035 0.370
H 2.288 -0.052 1.555
C -1.516 0.179 -1.150
C -0.113 0.572 -0.771
C -1.396 -0.511 1.909
C -1.464 -2.595 3.116
C 0.361 -2.122 1.617
C 1.835 0.366 0.666
C -2.025 -1.359 2.811
C 2.558 1.230 -0.141
H 0.389 2.515 -4.720
C 1.952 1.770 -1.266
N 0.806 2.162 -3.877

Structure: Cc1c(C(N)=O)cccc1-c1ccccc1

44
C13H22BN3O5
C 2.335 -0.949 -3.807
H -0.400 2.096 0.178
H 0.134 -2.152 -5.007
O 2.140 -3.202 -1.660
O 2.395 -3.972 3.112
C 0.199 -2.272 -3.926
H -1.939 4.632 2.484
C -1.003 2.936 0.525
N 1.920 -3.064 1.103
C 1.809 -2.999 2.424
C -0.156 -0.037 3.061
C -0.755 2.246 2.912
O 0.086 1.147 2.510
H -3.302 4.050 1.527
O 0.885 -1.173 -1.877
H 2.826 -0.107 -3.320
H -3.118 3.526 3.202
C 0.900 -1.066 -3.320
N 0.672 -1.050 1.023
H -3.192 1.083 2.457
H 2.449 -3.757 -0.933
H -1.712 3.198 -0.261
H -0.078 3.082 3.082
C 0.630 -1.113 2.348
H -0.885 0.131 -3.222
H -1.261 1.987 3.840
H -2.096 0.523 1.183
H -0.812 -2.355 -3.528
H 2.218 -3.796 4.044
O -0.902 -0.273 3.972
H -3.403 1.634 0.790
H -0.344 3.791 0.685
H 0.077 0.377 -4.690
H 0.617 1.059 -3.146
C 0.128 0.207 -3.615
N 1.168 -2.058 3.112
C -2.664 1.379 1.550
C 1.326 -2.063 0.436
H 2.894 -1.858 -3.594
H 0.742 -3.188 -3.709
C -1.750 2.575 1.806
C -2.574 3.766 2.287
B 1.454 -2.145 -1.153
H 2.345 -0.778 -4.883

Structure: CC(C)(C)COC(=O)c1nc(O)nc(B(O)OC(C)(C)C)n1

29
C9H17NOSi
C 1.859 1.562 0.506
H -0.978 -3.304 -0.765
H 3.648 1.264 -0.565
O 1.299 -1.980 -2.077
H -2.547 -3.123 0.033
H -1.069 -3.195 0.993
H 0.112 1.536 -0.716
N 1.585 0.325 -1.677
H -1.993 0.970 1.328
C 1.157 2.087 1.721
Si -1.323 -0.974 -0.071
H -3.158 -0.346 1.467
C -2.094 -0.114 1.398
C 0.960 0.884 -0.481
C -2.090 -0.357 -1.658
H 1.903 0.761 -2.527
H 1.042 -0.973 0.752
C 1.188 -0.965 -1.438
H 1.856 2.557 2.409
H -1.614 -0.823 -2.523
C 0.516 -0.574 -0.117
C 3.175 1.666 0.319
H -3.152 -0.603 -1.689
H 0.639 1.283 2.247
C -1.499 -2.822 0.063
H 3.803 2.146 1.056
H 0.399 2.823 1.443
H -1.624 -0.435 2.330
H -2.000 0.725 -1.763

Structure: C=C(C)[C@H]1NC(=O)[C@@H]1[Si](C)(C)C

13
C4H4N2O3
O -0.126 0.926 -0.026
N 1.797 0.831 -1.408
H 1.364 -1.937 -0.586
H -0.848 -2.085 1.046
C 0.718 -1.143 -0.263
C -0.891 0.070 0.681
N -1.905 0.651 1.397
H -2.667 0.033 1.614
C -0.429 -1.214 0.577
O 1.676 2.039 -1.563
H -2.212 1.536 1.026
O 2.674 0.128 -1.901
C 0.849 0.165 -0.592

Structure: Nc1ccc([N+](=O)[O-])o1

22
C9H11ClO
H 2.097 0.761 -1.872
H -0.188 -2.272 1.007
C -2.811 -3.965 0.326
C -0.909 -2.106 0.202
H -0.782 1.359 0.284
H 1.330 2.237 0.726
C -1.416 -0.687 0.287
H 2.896 3.867 -0.441
C -1.948 -3.127 0.268
H -3.003 0.681 0.429
H -3.471 -1.113 0.425
H 0.288 0.258 1.179
C -0.346 0.358 0.291
H 3.527 2.536 -1.425
Cl 4.382 2.533 0.768
H -0.347 -2.218 -0.727
H -3.564 -4.712 0.376
C 1.525 0.998 -0.984
C 1.884 1.995 -0.169
C 3.093 2.800 -0.466
C -2.701 -0.356 0.383
O 0.464 0.173 -0.867

Structure: C#CCC(=C)CO/C=C/CCl